**Conformers (calculated, isolated molecules, atoms numbered as in the SMILES, hydrogens last, ±0.4 kJ/mol)**

O=C(O)CC#CB(O)O

conformer	shape	relative energy (kJ/mol)
1	O1-C2-O3-H10 0°; O1-C2-C4-C5 -140°; C6-B7-O8-H13 0°; C6-B7-O9-H14 180°	0.00
2	O1-C2-O3-H10 2°; O1-C2-C4-C5 -108°; C6-B7-O8-H13 -180°; C6-B7-O9-H14 0°	0.87
3	O1-C2-O3-H10 -2°; O1-C2-C4-C5 124°; C6-B7-O8-H13 -180°; C6-B7-O9-H14 -180°	17.21
4	O1-C2-O3-H10 -1°; O1-C2-C4-C5 128°; C6-B7-O8-H13 -180°; C6-B7-O9-H14 180°	17.74

OCC/C=N/CC(F)F

conformer	shape	relative energy (kJ/mol)
1	H10-O1-C2-C3 -64°; O1-C2-C3-C4 63°; C2-C3-C4-N5 -8°; C4-N5-C6-C7 -119°; N5-C6-C7-F8 69°; hydrogen bond O1-H···N5 2.14 Å	0.00
2	H10-O1-C2-C3 63°; O1-C2-C3-C4 -63°; C2-C3-C4-N5 9°; C4-N5-C6-C7 -119°; N5-C6-C7-F8 68°; hydrogen bond O1-H···N5 2.14 Å	1.04
3	H10-O1-C2-C3 66°; O1-C2-C3-C4 -63°; C2-C3-C4-N5 8°; C4-N5-C6-C7 116°; N5-C6-C7-F8 -59°; hydrogen bond O1-H···N5 2.13 Å	7.08
4	H10-O1-C2-C3 -173°; O1-C2-C3-C4 63°; C2-C3-C4-N5 114°; C4-N5-C6-C7 120°; N5-C6-C7-F8 174°	11.88
5	H10-O1-C2-C3 -176°; O1-C2-C3-C4 62°; C2-C3-C4-N5 113°; C4-N5-C6-C7 -124°; N5-C6-C7-F8 71°	12.54

COCCC[C@@H](Br)C(=O)O

conformer	shape	relative energy (kJ/mol)
1	C1-O2-C3-C4 173°; O2-C3-C4-C5 -71°; C3-C4-C5-C6 59°; C4-C5-C6-Br7 162°; C5-C6-C8-O9 -22°	0.00
2	C1-O2-C3-C4 179°; O2-C3-C4-C5 72°; C3-C4-C5-C6 -60°; C4-C5-C6-Br7 -179°; C5-C6-C8-O9 -22°	5.55
3	C1-O2-C3-C4 -179°; O2-C3-C4-C5 -51°; C3-C4-C5-C6 -52°; C4-C5-C6-Br7 179°; C5-C6-C8-O9 -25°	7.86
4	C1-O2-C3-C4 179°; O2-C3-C4-C5 53°; C3-C4-C5-C6 54°; C4-C5-C6-Br7 62°; C5-C6-C8-O9 130°	8.49
5	C1-O2-C3-C4 180°; O2-C3-C4-C5 72°; C3-C4-C5-C6 -59°; C4-C5-C6-Br7 -178°; C5-C6-C8-O9 148°	11.12

C=CC[C@@H]1O[C@@H]1C1CC1

conformer	shape	relative energy (kJ/mol)
1	C1-C2-C3-C4 116°; C2-C3-C4-O5 153°; O5-C6-C7-C8 170°	0.00
2	C1-C2-C3-C4 115°; C2-C3-C4-O5 158°; O5-C6-C7-C8 -9°	0.23
3	C1-C2-C3-C4 -117°; C2-C3-C4-O5 -73°; O5-C6-C7-C8 62°	0.28
4	C1-C2-C3-C4 -118°; C2-C3-C4-O5 163°; O5-C6-C7-C8 -8°	0.90
5	C1-C2-C3-C4 11°; C2-C3-C4-O5 -78°; O5-C6-C7-C8 167°	2.64

C=CC[C@@H]1O[C@H]1C1CC1

conformer	shape	relative energy (kJ/mol)
1	C1-C2-C3-C4 -120°; C2-C3-C4-O5 -74°; O5-C6-C7-C8 -47°	0.00
2	C1-C2-C3-C4 115°; C2-C3-C4-O5 159°; O5-C6-C7-C8 22°	0.70
3	C1-C2-C3-C4 123°; C2-C3-C4-O5 44°; O5-C6-C7-C8 24°	0.92
4	C1-C2-C3-C4 10°; C2-C3-C4-O5 -78°; O5-C6-C7-C8 -47°	1.99
5	C1-C2-C3-C4 116°; C2-C3-C4-O5 -79°; O5-C6-C7-C8 -46°	2.62